## Bond strengths (calculated, gas phase, 298.15 K, ±2 kJ/mol)

### COc1cccc(S(=O)(=O)c2nn[nH]n2)c1

bond	radicals formed	bond dissociation enthalpy (kJ/mol)
C-O	methyl radical ([CH3]) + [O]c1cccc(S(=O)(=O)c2nn[nH]n2)c1	287
C-O	methoxy radical (C[O]) + O=S(=O)(c1c[c]ccc1)c1nn[nH]n1	433
C-S	COc1c[c]ccc1 + O=[S](=O)c1nn[nH]n1	365
C-S	COc1cccc([S](=O)=O)c1 + [c]1nn[nH]n1	343
C-H	[CH2]Oc1cccc(S(=O)(=O)c2nn[nH]n2)c1 + hydrogen atom ([H])	414
C-H	COc1[c]ccc(S(=O)(=O)c2nn[nH]n2)c1 + hydrogen atom ([H])	477
C-H	COc1c[c]cc(S(=O)(=O)c2nn[nH]n2)c1 + hydrogen atom ([H])	474
C-H	COc1cc[c]c(S(=O)(=O)c2nn[nH]n2)c1 + hydrogen atom ([H])	486
N-H	COc1cccc(S(=O)(=O)C2=N[N]N=N2)c1 + hydrogen atom ([H])	479
C-H	COc1[c]c(S(=O)(=O)c2nn[nH]n2)ccc1 + hydrogen atom ([H])	482

### CCCCCCC=O

bond	radicals formed	bond dissociation enthalpy (kJ/mol)
C-C	methyl radical ([CH3]) + [CH2]CCCCC=O	372
C-C	ethyl radical ([CH2]C) + [CH2]CCCC=O	368
C-C	[CH2]CC + [CH2]CCC=O	369
C-C	[CH2]CCC + [CH2]CC=O	369
C-C	[CH2]CCCC + [CH2]C=O	343
C-C	[CH2]CCCCC + formyl radical ([CH]=O)	348
C-H	[CH2]CCCCCC=O + hydrogen atom ([H])	422
C-H	C[CH]CCCCC=O + hydrogen atom ([H])	410
C-H	CC[CH]CCCC=O + hydrogen atom ([H])	413
C-H	CCC[CH]CCC=O + hydrogen atom ([H])	413
C-H	CCCC[CH]CC=O + hydrogen atom ([H])	414
C-H	CCCCC[CH]C=O + hydrogen atom ([H])	379
C-H	CCCCCC[C]=O + hydrogen atom ([H])	370

### COCN1CC1B(O)O

bond	radicals formed	bond dissociation enthalpy (kJ/mol)
C-O	methyl radical ([CH3]) + [O]CN1CC1B(O)O	344
C-O	methoxy radical (C[O]) + [CH2]N1CC1B(O)O	355
C-N	[CH2]OC + OB(O)C1C[N]1	335
C-B	COCN1[CH]C1 + O[B]O	467
B-O	COCN1CC1[B]O + hydroxyl radical ([OH])	631
C-H	[CH2]OCN1CC1B(O)O + hydrogen atom ([H])	406
C-H	CO[CH]N1CC1B(O)O + hydrogen atom ([H])	395
C-H	COCN1[CH]C1B(O)O + hydrogen atom ([H])	438
C-H	COCN1C[C]1B(O)O + hydrogen atom ([H])	406
O-H	COCN1CC1B([O])O + hydrogen atom ([H])	485

### CC(=O)Oc1nc(N(C)C)c[nH]1

bond	radicals formed	bond dissociation enthalpy (kJ/mol)
C-C	methyl radical ([CH3]) + CN(C)c1c[nH]c(O[C]=O)n1	402
C-O	acetyl radical (C[C]=O) + CN(C)c1c[nH]c([O])n1	236
C-O	CC([O])=O + CN(C)c1c[nH][c]n1	445
C-N	CC(=O)Oc1n[c]c[nH]1 + C[N]C	427
C-N	C[N]c1c[nH]c(OC(C)=O)n1 + methyl radical ([CH3])	282
C-H	[CH2]C(=O)Oc1nc(N(C)C)c[nH]1 + hydrogen atom ([H])	409
C-H	[CH2]N(C)c1c[nH]c(OC(C)=O)n1 + hydrogen atom ([H])	383
C-H	CC(=O)Oc1nc(N(C)C)[c][nH]1 + hydrogen atom ([H])	455
N-H	CC(=O)OC1=NC(N(C)C)=C[N]1 + hydrogen atom ([H])	329

### CC(=O)OC(C)Cc1ccc(C(F)(F)F)cc1

bond	radicals formed	bond dissociation enthalpy (kJ/mol)
C-C	methyl radical ([CH3]) + CC(Cc1ccc(C(F)(F)F)cc1)O[C]=O	395
C-O	acetyl radical (C[C]=O) + CC([O])Cc1ccc(C(F)(F)F)cc1	425
C-O	CC([O])=O + C[CH]Cc1ccc(C(F)(F)F)cc1	381
C-C	CC(=O)O[CH]Cc1ccc(C(F)(F)F)cc1 + methyl radical ([CH3])	380
C-C	C[CH]OC(C)=O + [CH2]c1ccc(C(F)(F)F)cc1	325
C-C	[CH2]C(C)OC(C)=O + FC(F)(F)c1cc[c]cc1	440
C-C	CC(=O)OC(C)Cc1cc[c]cc1 + F[C](F)F	464
C-F	CC(=O)OC(C)Cc1ccc([C](F)F)cc1 + fluorine atom ([F])	500
C-H	[CH2]C(=O)OC(C)Cc1ccc(C(F)(F)F)cc1 + hydrogen atom ([H])	412
C-H	C[C](Cc1ccc(C(F)(F)F)cc1)OC(C)=O + hydrogen atom ([H])	415
C-H	[CH2]C(Cc1ccc(C(F)(F)F)cc1)OC(C)=O + hydrogen atom ([H])	431
C-H	CC(=O)OC(C)[CH]c1ccc(C(F)(F)F)cc1 + hydrogen atom ([H])	377
C-H	CC(=O)OC(C)Cc1[c]cc(C(F)(F)F)cc1 + hydrogen atom ([H])	474
C-H	CC(=O)OC(C)Cc1c[c]c(C(F)(F)F)cc1 + hydrogen atom ([H])	477

### CC(C)(C)CC(C)(C)N

bond	radicals formed	bond dissociation enthalpy (kJ/mol)
C-C	methyl radical ([CH3]) + C[C](C)CC(C)(C)N	343
C-C	tert-butyl radical (C[C](C)C) + [CH2]C(C)(C)N	338
C-C	[CH2]C(C)(C)C + C[C](C)N	320
C-C	C[C](N)CC(C)(C)C + methyl radical ([CH3])	323
C-N	C[C](C)CC(C)(C)C + amino radical ([NH2])	337
C-H	[CH2]C(C)(C)CC(C)(C)N + hydrogen atom ([H])	422
C-H	CC(C)(C)[CH]C(C)(C)N + hydrogen atom ([H])	409
C-H	[CH2]C(C)(N)CC(C)(C)C + hydrogen atom ([H])	430
N-H	CC(C)(C)CC(C)(C)[NH] + hydrogen atom ([H])	415

### CC(=O)c1ccc2nc(C(F)(F)F)[nH]c2c1

bond	radicals formed	bond dissociation enthalpy (kJ/mol)
C-C	methyl radical ([CH3]) + O=[C]c1ccc2nc(C(F)(F)F)[nH]c2c1	357
C-C	acetyl radical (C[C]=O) + FC(F)(F)c1nc2cc[c]cc2[nH]1	413
C-C	CC(=O)c1ccc2n[c][nH]c2c1 + F[C](F)F	460
C-F	CC(=O)c1ccc2nc([C](F)F)[nH]c2c1 + fluorine atom ([F])	531
C-H	[CH2]C(=O)c1ccc2nc(C(F)(F)F)[nH]c2c1 + hydrogen atom ([H])	405
C-H	CC(=O)c1[c]cc2nc(C(F)(F)F)[nH]c2c1 + hydrogen atom ([H])	470
C-H	CC(=O)c1c[c]c2nc(C(F)(F)F)[nH]c2c1 + hydrogen atom ([H])	482
N-H	CC(=O)c1ccc2c(c1)[N]C(C(F)(F)F)=N2 + hydrogen atom ([H])	424
C-H	CC(=O)c1[c]c2[nH]c(C(F)(F)F)nc2cc1 + hydrogen atom ([H])	475

### CC(C)c1cccc(NCC(F)(F)F)c1

bond	radicals formed	bond dissociation enthalpy (kJ/mol)
C-C	methyl radical ([CH3]) + C[CH]c1cccc(NCC(F)(F)F)c1	321
C-C	isopropyl radical (C[CH]C) + FC(F)(F)CNc1c[c]ccc1	421
C-N	CC(C)c1c[c]ccc1 + [NH]CC(F)(F)F	420
C-N	CC(C)c1cccc([NH])c1 + [CH2]C(F)(F)F	307
C-C	[CH2]Nc1cccc(C(C)C)c1 + F[C](F)F	376
C-F	CC(C)c1cccc(NC[C](F)F)c1 + fluorine atom ([F])	530
C-H	[CH2]C(C)c1cccc(NCC(F)(F)F)c1 + hydrogen atom ([H])	425
C-H	C[C](C)c1cccc(NCC(F)(F)F)c1 + hydrogen atom ([H])	363
C-H	CC(C)c1[c]ccc(NCC(F)(F)F)c1 + hydrogen atom ([H])	473
C-H	CC(C)c1c[c]cc(NCC(F)(F)F)c1 + hydrogen atom ([H])	470
C-H	CC(C)c1cc[c]c(NCC(F)(F)F)c1 + hydrogen atom ([H])	470
N-H	CC(C)c1cccc([N]CC(F)(F)F)c1 + hydrogen atom ([H])	365
C-H	CC(C)c1cccc(N[CH]C(F)(F)F)c1 + hydrogen atom ([H])	376
C-H	CC(C)c1[c]c(NCC(F)(F)F)ccc1 + hydrogen atom ([H])	465